Enthalpies of isomers of C15H28N2O, calculated (gas phase, 298.15 K, machine-learned potential, ±1.2 kJ/mol):

isomer,enthalpy above the lowest of these (kJ/mol)
N[C@@H]1CCCCC[C@H]1C(=O)NC1CCCCCC1,0.0
N[C@@H]1CCCCC[C@@H]1C(=O)NC1CCCCCC1,8.4